Conformers of N[C@H]1CCOC[C@H]1B(O)O, calculated (isolated molecules, atoms numbered as in the SMILES, hydrogens last, ±0.1 kcal/mol):

conformer: shape | energy above the lowest (kcal/mol)
1: H11-N1-C2-C3 54°; C6-C7-B8-O9 -36°; C7-B8-O9-H21 -178°; C7-B8-O10-H22 1°; N1 on C2 equatorial; B8 on C7 axial; hydrogen bond O10-H···N1 1.89 Å | 0.00
2: H11-N1-C2-C3 -46°; C6-C7-B8-O9 21°; C7-B8-O9-H21 4°; C7-B8-O10-H22 -2°; N1 on C2 equatorial; B8 on C7 axial; hydrogen bond O9-H···O5 2.03 Å | 3.49
3: H11-N1-C2-C3 -53°; C6-C7-B8-O9 102°; C7-B8-O9-H21 -2°; C7-B8-O10-H22 -3°; N1 on C2 axial; B8 on C7 equatorial; hydrogen bond O9-H···N1 1.87 Å | 4.06
4: H11-N1-C2-C3 -174°; C6-C7-B8-O9 -156°; C7-B8-O9-H21 3°; C7-B8-O10-H22 180°; N1 on C2 axial; B8 on C7 equatorial | 6.97